## Bond dissociation enthalpy by substituent, computed (gas phase, 298.15 K, ±0.5 kcal/mol)

| substituent | molecule | product | bond dissociation enthalpy (kcal/mol) |
| --- | --- | --- | --- |
| cyclobutyl | COP(C)(=O)OCC1CCC1 | [CH3] + CP([O])(=O)OCC1CCC1 | 89.1 |
| dimethylamino | COP(C)(=O)OCN(C)C | [CH3] + CN(C)COP(C)([O])=O | 89.3 |
| dimethylphosphino | COP(C)(=O)OCP(C)C | [CH3] + CP(C)COP(C)([O])=O | 89.4 |
| H | COP(C)(=O)OC | [CH3] + COP(C)([O])=O | 89.4 |
| ethyl | CCCOP(C)(=O)OC | CCCOP(C)([O])=O + [CH3] | 89.5 |
| isopropyl | COP(C)(=O)OCC(C)C | [CH3] + CC(C)COP(C)([O])=O | 89.6 |
| silyl | COP(C)(=O)OC[SiH3] | [CH3] + CP([O])(=O)OC[SiH3] | 89.7 |
| propargyl | C#CCCOP(C)(=O)OC | C#CCCOP(C)([O])=O + [CH3] | 90.0 |
| vinyl | C=CCOP(C)(=O)OC | C=CCOP(C)([O])=O + [CH3] | 90.0 |
| cyclopropyl | COP(C)(=O)OCC1CC1 | [CH3] + CP([O])(=O)OCC1CC1 | 90.2 |
| allyl | C=CCCOP(C)(=O)OC | C=CCCOP(C)([O])=O + [CH3] | 90.4 |
| methylthio | COP(C)(=O)OCSC | [CH3] + CSCOP(C)([O])=O | 90.7 |
| benzyl | COP(C)(=O)OCCc1ccccc1 | [CH3] + CP([O])(=O)OCCc1ccccc1 | 91.1 |
| propynyl | CC#CCOP(C)(=O)OC | CC#CCOP(C)([O])=O + [CH3] | 91.1 |
| 4-methoxyphenyl | COc1ccc(COP(C)(=O)OC)cc1 | COc1ccc(COP(C)([O])=O)cc1 + [CH3] | 91.1 |
| 4-methylphenyl | COP(C)(=O)OCc1ccc(C)cc1 | [CH3] + Cc1ccc(COP(C)([O])=O)cc1 | 91.3 |
| 4-aminophenyl | COP(C)(=O)OCc1ccc(N)cc1 | [CH3] + CP([O])(=O)OCc1ccc(N)cc1 | 91.3 |
| phenyl | COP(C)(=O)OCc1ccccc1 | [CH3] + CP([O])(=O)OCc1ccccc1 | 91.3 |
| 4-fluorophenyl | COP(C)(=O)OCc1ccc(F)cc1 | [CH3] + CP([O])(=O)OCc1ccc(F)cc1 | 91.4 |
| 4-pyridyl | COP(C)(=O)OCc1ccncc1 | [CH3] + CP([O])(=O)OCc1ccncc1 | 91.4 |
| 2-oxopropyl | COP(C)(=O)OCCC(C)=O | [CH3] + CC(=O)CCOP(C)([O])=O | 91.5 |
| 2-furyl | COP(C)(=O)OCc1ccco1 | [CH3] + CP([O])(=O)OCc1ccco1 | 91.5 |
| 2-hydroxyethyl | COP(C)(=O)OCCCO | [CH3] + CP([O])(=O)OCCCO | 91.7 |
| fluoromethyl | COP(C)(=O)OCCF | [CH3] + CP([O])(=O)OCCF | 91.7 |
| hydroxymethyl | COP(C)(=O)OCCO | [CH3] + CP([O])(=O)OCCO | 91.9 |
| 2-thienyl | COP(C)(=O)OCc1cccs1 | [CH3] + CP([O])(=O)OCc1cccs1 | 91.9 |
| acetoxy | COP(C)(=O)OCOC(C)=O | [CH3] + CC(=O)OCOP(C)([O])=O | 91.9 |
| formyl | COP(C)(=O)OCC=O | [CH3] + CP([O])(=O)OCC=O | 92.0 |
| trifluoromethyl | COP(C)(=O)OCC(F)(F)F | [CH3] + CP([O])(=O)OCC(F)(F)F | 92.0 |
| carbamoyl | COP(C)(=O)OCC(N)=O | [CH3] + CP([O])(=O)OCC(N)=O | 92.1 |
| methoxy | COCOP(C)(=O)OC | COCOP(C)([O])=O + [CH3] | 92.5 |
| hydroxy | COP(C)(=O)OCO | [CH3] + CP([O])(=O)OCO | 92.5 |
| methylsulfonyl | COP(C)(=O)OCS(C)(=O)=O | [CH3] + CP([O])(=O)OCS(C)(=O)=O | 93.0 |
| chloro | COP(C)(=O)OCCl | [CH3] + CP([O])(=O)OCCl | 93.1 |
| fluoro | COP(C)(=O)OCF | [CH3] + CP([O])(=O)OCF | 93.1 |
| bromo | COP(C)(=O)OCBr | [CH3] + CP([O])(=O)OCBr | 93.2 |
| carboxymethyl | COP(C)(=O)OCCC(=O)O | [CH3] + CP([O])(=O)OCCC(=O)O | 93.3 |
| carboxy | COP(C)(=O)OCC(=O)O | [CH3] + CP([O])(=O)OCC(=O)O | 93.7 |
| nitro | COP(C)(=O)OC[N+](=O)[O-] | [CH3] + CP([O])(=O)OC[N+](=O)[O-] | 94.0 |
| dihydroxyboryl | COP(C)(=O)OCB(O)O | [CH3] + CP([O])(=O)OCB(O)O | 96.0 |